**Conformers (computed, gas phase, atoms numbered as in the SMILES, hydrogens last, ±0.4 kJ/mol)**

CN[C@]1(S(C)(=O)=O)NC[C@@H](CNc2ccnc3ccnnc23)CS1:

conformer: shape, relative energy (kJ/mol)
1: C1-N2-C3-S4 -60°; N2-C3-S4-C5 -45°; C9-C10-C11-N12 -63°; C10-C11-N12-C13 -77°; C11-N12-C13-C14 -2°; N2 on C3 axial; S4 on C3 equatorial; C11 on C10 axial; hydrogen bond N8-H···O7 2.23 Å, 0.00
2: C1-N2-C3-S4 -177°; N2-C3-S4-C5 -69°; C9-C10-C11-N12 -172°; C10-C11-N12-C13 -116°; C11-N12-C13-C14 10°, 4.03
3: C1-N2-C3-S4 -69°; N2-C3-S4-C5 83°; C9-C10-C11-N12 -64°; C10-C11-N12-C13 -75°; C11-N12-C13-C14 -5°; N2 on C3 equatorial; S4 on C3 axial; C11 on C10 equatorial, 8.52
4: C1-N2-C3-S4 -71°; N2-C3-S4-C5 -178°; C9-C10-C11-N12 -58°; C10-C11-N12-C13 176°; C11-N12-C13-C14 -7°, 15.73
5: C1-N2-C3-S4 -61°; N2-C3-S4-C5 -47°; C9-C10-C11-N12 63°; C10-C11-N12-C13 98°; C11-N12-C13-C14 -3°, 15.74

CSC[C@H](C)CNC(C)=O:

1: C1-S2-C3-C4 55°; S2-C3-C4-C5 179°; C3-C4-C6-N7 -172°; C4-C6-N7-C8 77°; C6-N7-C8-C9 -180°, 0.00
2: C1-S2-C3-C4 177°; S2-C3-C4-C5 174°; C3-C4-C6-N7 50°; C4-C6-N7-C8 101°; C6-N7-C8-C9 180°, 1.13
3: C1-S2-C3-C4 -178°; S2-C3-C4-C5 72°; C3-C4-C6-N7 -48°; C4-C6-N7-C8 -80°; C6-N7-C8-C9 178°, 1.17
4: C1-S2-C3-C4 180°; S2-C3-C4-C5 -175°; C3-C4-C6-N7 -77°; C4-C6-N7-C8 -81°; C6-N7-C8-C9 175°, 2.78
5: C1-S2-C3-C4 -67°; S2-C3-C4-C5 -63°; C3-C4-C6-N7 -171°; C4-C6-N7-C8 78°; C6-N7-C8-C9 -177°, 3.94

C[S@](=O)C(=O)CC(=O)Cl:

1: C1-S2-C4-O5 -62°; S2-C4-C6-C7 -71°; C4-C6-C7-O8 -22°, 0.00
2: C1-S2-C4-O5 -58°; S2-C4-C6-C7 68°; C4-C6-C7-O8 7°, 3.85
3: C1-S2-C4-O5 -54°; S2-C4-C6-C7 -63°; C4-C6-C7-O8 146°, 5.09
4: C1-S2-C4-O5 -60°; S2-C4-C6-C7 178°; C4-C6-C7-O8 99°, 6.02

OCc1nccc2ccc(F)cc12:

1: H14-O1-C2-C3 0°; O1-C2-C3-N4 0°; hydrogen bond O1-H···N4 1.96 Å, 0.00
2: H14-O1-C2-C3 64°; O1-C2-C3-N4 -116°, 11.09
3: H14-O1-C2-C3 168°; O1-C2-C3-N4 -121°, 17.07
4: H14-O1-C2-C3 179°; O1-C2-C3-N4 0°, 31.88

CC(=O)C[C@H](C#N)Cc1ccc(C)cc1:

1: C1-C2-C4-C5 -164°; C2-C4-C5-C6 -173°; C4-C5-C8-C9 48°; C5-C8-C9-C10 -101°, 0.00
2: C1-C2-C4-C5 -165°; C2-C4-C5-C6 -173°; C4-C5-C8-C9 46°; C5-C8-C9-C10 -101°, 0.03
3: C1-C2-C4-C5 -172°; C2-C4-C5-C6 -165°; C4-C5-C8-C9 -172°; C5-C8-C9-C10 84°, 3.79
4: C1-C2-C4-C5 -146°; C2-C4-C5-C6 -147°; C4-C5-C8-C9 -50°; C5-C8-C9-C10 -68°, 4.85
5: C1-C2-C4-C5 165°; C2-C4-C5-C6 -70°; C4-C5-C8-C9 -62°; C5-C8-C9-C10 109°, 5.99

O=C(CCl)[C@H](O)CO:

1: O1-C2-C3-Cl4 -136°; O1-C2-C5-O6 -7°; C2-C5-O6-H12 11°; C2-C5-C7-O8 53°; C5-C7-O8-H15 58°; hydrogen bond O6-H···O1 2.00 Å, 0.00
2: O1-C2-C3-Cl4 -146°; O1-C2-C5-O6 5°; C2-C5-O6-H12 -7°; C2-C5-C7-O8 175°; C5-C7-O8-H15 -50°; hydrogen bond O6-H···O1 2.01 Å, 8.57
3: O1-C2-C3-Cl4 88°; O1-C2-C5-O6 -1°; C2-C5-O6-H12 4°; C2-C5-C7-O8 63°; C5-C7-O8-H15 54°; hydrogen bond O6-H···O1 2.00 Å, 13.05
4: O1-C2-C3-Cl4 -111°; O1-C2-C5-O6 20°; C2-C5-O6-H12 -17°; C2-C5-C7-O8 -63°; C5-C7-O8-H15 -169°; hydrogen bond O6-H···O1 2.04 Å, 14.43
5: O1-C2-C3-Cl4 -5°; O1-C2-C5-O6 4°; C2-C5-O6-H12 -2°; C2-C5-C7-O8 -71°; C5-C7-O8-H15 -170°; hydrogen bond O6-H···O1 1.97 Å, 15.18